## Computed electron affinities of radicals (gas phase, 298.15 K, from a machine-learned potential, ±0.6 kcal/mol)

radical	anion	electron affinity (kcal/mol)
C=Cc1ccc2ccc([S])nc2c1	C=Cc1ccc2ccc([S-])nc2c1	66.2